Conformers, computed (gas phase, atoms numbered as in the SMILES, hydrogens last, machine-learned potential, ±0.1 kcal/mol)

FC(F)(F)C1(F)CCC1

conformer: shape; energy above the lowest (kcal/mol)
1: F1-C2-C5-F6 -60°; 0.00
2: F1-C2-C5-F6 -180°; 1.17

C=NC(=O)CC

conformer: shape | energy above the lowest (kcal/mol)
1: C1-N2-C3-O4 52°; N2-C3-C5-C6 -79° | 0.00
2: C1-N2-C3-O4 1°; N2-C3-C5-C6 180° | 0.38

CS(=O)(=O)C[C@](N)(O)c1ccco1

1: C1-S2-C5-C6 -79°; S2-C5-C6-N7 63°; C5-C6-N7-H19 75°; C5-C6-O8-H21 47°; C5-C6-C9-C10 111°; hydrogen bond O8-H···O4 1.87 Å | 0.00
2: C1-S2-C5-C6 81°; S2-C5-C6-N7 -179°; C5-C6-N7-H19 179°; C5-C6-O8-H21 -54°; C5-C6-C9-C10 -81°; hydrogen bond O8-H···O3 1.97 Å | 0.61
3: C1-S2-C5-C6 79°; S2-C5-C6-N7 61°; C5-C6-N7-H19 -47°; C5-C6-O8-H21 170°; C5-C6-C9-C10 -142°; hydrogen bond N7-H···O4 2.08 Å | 0.96
4: C1-S2-C5-C6 -78°; S2-C5-C6-N7 -67°; C5-C6-N7-H19 51°; C5-C6-O8-H21 81°; C5-C6-C9-C10 -117°; hydrogen bond N7-H···O3 2.09 Å | 1.10
5: C1-S2-C5-C6 -162°; S2-C5-C6-N7 -177°; C5-C6-N7-H19 -72°; C5-C6-O8-H21 -49°; C5-C6-C9-C10 126°; hydrogen bond O8-H···O3 1.92 Å | 1.95